Conformers (calculated, isolated molecules, atoms numbered as in the SMILES, hydrogens last, ±0.004 eV)

**F[C@@H]1C[C@@H]1C1CCC1**

conformer  shape              relative energy (eV)
1          C3-C4-C5-C6 -162°  0.000
2          C3-C4-C5-C6 -166°  0.045
3          C3-C4-C5-C6 83°    0.094

**F[C@@H]1C[C@H]1C1CCC1**

conformer  shape             relative energy (eV)
1          C3-C4-C5-C6 163°  0.000
2          C3-C4-C5-C6 38°   0.019
3          C3-C4-C5-C6 152°  0.055

**FC[C@@H]1C[C@@H]1C(F)F**

conformer  shape                               relative energy (eV)
1          F1-C2-C3-C4 142°; C4-C5-C6-F7 96°   0.000
2          F1-C2-C3-C4 -85°; C4-C5-C6-F7 -23°  0.029